Geometry, computed (gas phase, Å, at the energy minimum)

23
C6H14N2O
H 1.0462 0.0302 1.5208
H 2.1385 -1.7235 -0.7301
H -1.6150 1.4924 -2.1603
H -1.9274 -0.5400 -0.8380
C 1.5032 -0.9281 -0.3399
H -1.1657 -0.6204 0.7646
N -0.6475 1.0867 -0.3103
H 1.8339 0.0203 -0.7671
C 0.0951 -1.2082 -0.8150
H -1.2871 2.9206 0.4494
H 0.0767 0.9808 -2.2743
C -1.0099 -0.3203 -0.2742
C 1.5991 -0.8431 1.1762
H 2.6482 -0.6958 1.4525
N 0.9940 -2.0334 1.7720
H -1.5559 1.5361 1.5152
C -1.5790 1.8719 0.4796
C -0.6266 1.5658 -1.6825
O -0.1505 -2.1107 -1.5847
H 1.0765 -2.0117 2.7790
H 1.4739 -2.8672 1.4566
H -0.3084 2.6066 -1.7005
H -2.6126 1.7910 0.1110
SMILES: CN(C)CC(=O)CCN

26
C13H12O
C 1.5079 -2.1354 0.0276
C -2.7614 1.1637 -3.6725
H -1.8268 1.0450 -4.2203
C -0.9406 0.2450 -1.5078
H -3.1484 0.1684 -3.4560
H -0.2231 1.1758 0.9709
H -1.0745 -0.3308 -2.4169
H 1.9992 1.2809 2.7027
C -2.5335 1.9375 -2.3970
C -0.0136 -0.3425 -0.5390
C 0.6217 -1.5453 -0.8620
C 1.4245 0.3738 2.9044
H 0.4144 -2.0150 -1.8147
C 2.7402 -1.0822 4.7073
H 3.2603 -1.6555 5.4339
C 1.7738 -1.5349 1.2530
H 2.4587 -1.9957 1.9506
O -3.0967 2.9989 -2.1987
H -3.4743 1.7068 -4.2841
H 0.4774 0.7008 3.3371
H 1.9916 -3.0669 -0.2301
C -1.6139 1.3990 -1.3761
C 1.1504 -0.3364 1.5937
C 0.2624 0.2475 0.6973
H -1.5200 2.0217 -0.4959
C 2.1444 -0.4240 3.8926
SMILES: C#CCc1cccc(/C=C/C(C)=O)c1

26
C13H12O
H -1.2551 2.4666 -2.7309
H -0.2621 -2.0295 -2.7875
H -0.8801 0.5851 0.5477
H -1.5931 0.1422 -3.0081
C 0.2464 -2.5982 0.5158
H 1.6000 0.9748 -1.0306
C -0.1359 -1.3590 1.0270
H 0.7333 -1.6584 2.9569
H 1.4480 1.8871 0.4895
C -1.0082 0.4708 -2.1561
H 2.1215 2.6691 -0.9381
C -0.0471 0.2812 2.8983
C -0.0021 1.4553 3.1658
C -0.1166 -1.1291 2.5246
O -0.3809 3.5296 -0.5264
H 0.4858 -3.8069 -1.2389
C 0.1941 -2.8407 -0.8521
C -0.5862 -0.5871 -1.2295
C -0.5586 -0.3683 0.1500
C 0.0249 2.4805 -0.9877
H 0.0333 2.4904 3.4005
C -0.7821 1.7879 -2.0322
H 0.5784 -3.3772 1.1900
C -0.2272 -1.8439 -1.7222
C 1.3824 1.9449 -0.5950
H -1.0130 -1.5672 2.9693
SMILES: C#CCc1cccc(/C=C\C(C)=O)c1

24
C7H13NO3
C 0.0804 -1.4589 -0.5303
H 2.5728 3.1070 -0.4796
N -0.6825 0.9035 -0.2136
H 1.0980 -1.1863 -0.8150
O 2.1619 1.0527 -0.8463
H 0.5785 -3.5258 -0.3494
H 0.6779 -2.6399 1.1716
C 0.0969 -2.7596 0.2549
O -1.2023 -3.2437 0.5399
H -1.5921 -2.6139 1.1511
H -1.6990 0.0170 3.1948
H -0.7294 1.2585 2.3507
C -0.2308 1.2338 -1.5474
H -0.2620 0.3853 -2.2377
C -1.4543 0.4567 2.2339
H -2.3419 0.8568 1.7503
C 1.1694 1.7943 -1.5564
H -0.4865 -1.6123 -1.4505
O -0.8990 -0.6067 1.4606
C -0.5139 -0.2815 0.2030
H 1.5024 2.1496 -2.5262
C 1.8011 2.3571 -0.3680
H 1.2482 2.3560 0.5610
H -0.8939 2.0004 -1.9513
SMILES: CO/C(CCO)=N/C[C@H]1CO1